**Electron affinities of radicals (calculated, gas phase, 298.15 K, ±0.5 kcal/mol)**

radical              anion                 electron affinity (kcal/mol)
C#C[C](N)C(=O)NCSC   C#C[C-](N)C(=O)NCSC   33.1
C#CC([NH])C(=O)NCSC  C#CC([NH-])C(=O)NCSC  46.9
C#CC(N)C(=O)[N]CSC   C#CC(N)C(=O)[N-]CSC   76.3
[C]#CC(N)C(=O)NCSC   [C-]#CC(N)C(=O)NCSC   81.4